**Electron affinities of radicals, computed (gas phase, 298.15 K, ±2 kJ/mol)**

radical	anion	electron affinity (kJ/mol)
[CH2]C(=O)Oc1cnc(CN)nc1	[CH2-]C(=O)Oc1cnc(CN)nc1	248.1
[CH2]C(=O)Oc1cnc(N(C)C)nc1	[CH2-]C(=O)Oc1cnc(N(C)C)nc1	222.9
[CH2]C(=O)Oc1cnc(O)nc1	[CH2-]C(=O)Oc1cnc(O)nc1	240.9
CC(=O)Oc1cnc([O])nc1	CC(=O)Oc1cnc([O-])nc1	318.5